Tautomers, calculated (isolated molecules, 298.15 K, from a machine-learned potential, ±0.018 eV)

tautomer A,tautomer B,ΔH (A to B) (eV),ΔG (A to B) (eV)
C1=CC(Cc2nccc3c2=CCN=3)=CNN1,c1cc(Cc2nccc3c2CCN3)cnn1,-1.982,-1.956
C1=CC(=CC2=C3CCN=C3C=CN2)C=NN1,c1cc(Cc2nccc3c2CCN3)cnn1,-0.956,-0.912
C1=CC2=NCCC2C(=Cc2ccnnc2)N1,c1cc(Cc2nccc3c2CCN3)cnn1,-0.917,-0.910
C1=CC2=NCCC2=C(Cc2ccnnc2)N1,c1cc(Cc2nccc3c2CCN3)cnn1,-0.630,-0.587
c1cc(=NCC2CCC2)cn[nH]1,c1cc(NCC2CCC2)cnn1,-0.319,-0.327
c1cc(=NCC2CCCC2)nc[nH]1,c1cc(NCC2CCCC2)ncn1,-0.731,-0.716
c1cc(=NCC2CCCC2)[nH]cn1,c1cc(NCC2CCCC2)ncn1,-0.542,-0.542
c1cc2c[nH]ccc-2n1,c1cc2[nH]ccc2cn1,-0.518,-0.523
c1cc2ncnc-2[nH]n1,c1cc2[nH]cnc2nn1,0.028,0.021
c1cc2nc[nH]c2nn1,c1cc2[nH]cnc2nn1,0.158,0.156
c1nc2cc[nH]nc-2n1,c1cc2[nH]cnc2nn1,-0.094,-0.102
c1cc2nncc-2c[nH]1,c1cc2[nH]ncc2cn1,-0.736,-0.736
c1cc2n[nH]cc2cn1,c1cc2[nH]ncc2cn1,-0.206,-0.212
c1cc2n[nH]nc2nn1,c1cc2[nH]nnc2nn1,-0.027,-0.036
c1cc2nnnc-2[nH]n1,c1cc2[nH]nnc2nn1,-0.226,-0.229
c1cc2nn[nH]c2nn1,c1cc2[nH]nnc2nn1,0.101,0.099
c1cc2nnnc-2n[nH]1,c1cc2[nH]nnc2nn1,-0.312,-0.316